Calculated vibrations (gas phase, harmonic)

CC(=O)N[C@@H]1CCCCC[C@H]([C@H](O)c2ccnc3[nH]ccc23)N1, C17H24N4O2

Frequencies (harmonic, cm-1): 23, 31, 42, 55, 68, 80, 103, 132, 146, 172, 178, 188, 207, 222, 225, 262, 266, 283, 322, 337, 360, 385, 425, 437, 446, 456, 468, 499, 516, 535, 549, 563, 574, 595, 622, 642, 652, 661, 687, 723, 729, 776, 780, 805, 811, 846, 850, 863, 872, 892, 908, 942, 964, 971, 984, 994, 998, 1025, 1050, 1056, 1063, 1072, 1093, 1096, 1110, 1126, 1132, 1140, 1153, 1166, 1178, 1200, 1220, 1225, 1238, 1270, 1275, 1276, 1301, 1308, 1322, 1327, 1335, 1346, 1354, 1361, 1374, 1381, 1384, 1392, 1404, 1406, 1412, 1426, 1435, 1444, 1454, 1479, 1481, 1483, 1492, 1496, 1509, 1514, 1520, 1540, 1544, 1549, 1634, 1642, 1718, 2964, 3005, 3024, 3026, 3036, 3044, 3048, 3051, 3059, 3064, 3071, 3081, 3094, 3098, 3145, 3150, 3174, 3192, 3251, 3270, 3532, 3652, 3679, 3687
Zero-point energy: 253.7 kcal/mol
Entropy at 298.15 K (vibrations below 60 cm^-1 counted as 60): 626.5 J/(mol K)
Rotational constants (GHz): 0.435, 0.158, 0.132

CCC/N=C/Cc1ccccc1, C11H15N

Frequencies (harmonic, cm-1): 19, 34, 56, 92, 128, 189, 241, 248, 314, 323, 371, 411, 450, 496, 556, 589, 629, 712, 763, 775, 811, 861, 883, 892, 922, 931, 983, 989, 1005, 1006, 1019, 1050, 1075, 1102, 1106, 1128, 1167, 1174, 1198, 1220, 1228, 1268, 1303, 1311, 1336, 1363, 1373, 1378, 1404, 1418, 1479, 1487, 1488, 1498, 1508, 1514, 1532, 1633, 1652, 1722, 2966, 2998, 3035, 3042, 3049, 3075, 3084, 3110, 3112, 3121, 3171, 3172, 3186, 3195, 3207
Zero-point energy: 147.7 kcal/mol
Entropy at 298.15 K (vibrations below 60 cm^-1 counted as 60): 454.3 J/(mol K)
Rotational constants (GHz): 1.745, 0.485, 0.411

O=C(Nc1ccon1)[C@@H]1CCC[C@@H]2OCC[C@@H]21, C12H16N2O3

Frequencies (harmonic, cm-1): 37, 42, 68, 84, 130, 148, 192, 200, 256, 284, 302, 352, 368, 372, 400, 458, 523, 578, 595, 612, 705, 709, 738, 756, 791, 804, 805, 830, 851, 875, 883, 892, 910, 917, 925, 941, 955, 978, 999, 1027, 1035, 1047, 1067, 1071, 1096, 1112, 1132, 1142, 1166, 1191, 1214, 1236, 1244, 1268, 1296, 1305, 1320, 1323, 1334, 1335, 1365, 1368, 1385, 1392, 1399, 1402, 1418, 1446, 1478, 1496, 1508, 1512, 1515, 1532, 1563, 1656, 1741, 2977, 3023, 3035, 3040, 3053, 3056, 3073, 3078, 3086, 3090, 3100, 3112, 3128, 3274, 3322, 3393
Zero-point energy: 174.8 kcal/mol
Entropy at 298.15 K (vibrations below 60 cm^-1 counted as 60): 493.7 J/(mol K)
Rotational constants (GHz): 0.830, 0.347, 0.313

FC(F)[C@@H]1C[C@H]1C(F)F, C5H6F4

Frequencies (harmonic, cm-1): 58, 84, 120, 167, 223, 291, 431, 446, 520, 535, 666, 690, 819, 870, 951, 993, 1016, 1057, 1085, 1099, 1115, 1121, 1145, 1186, 1192, 1240, 1344, 1388, 1398, 1415, 1420, 1468, 1529, 3101, 3105, 3166, 3197, 3202, 3263
Zero-point energy: 68.8 kcal/mol
Entropy at 298.15 K (vibrations below 60 cm^-1 counted as 60): 385.6 J/(mol K)
Rotational constants (GHz): 3.255, 0.852, 0.809

FC(F)[C@H]1C[C@H]1C(F)F, C5H6F4

Frequencies (harmonic, cm-1): 50, 61, 131, 198, 241, 304, 370, 430, 498, 585, 633, 663, 825, 863, 904, 988, 1054, 1062, 1079, 1097, 1123, 1129, 1138, 1178, 1204, 1245, 1348, 1380, 1396, 1416, 1446, 1479, 1524, 3108, 3146, 3160, 3184, 3192, 3256
Zero-point energy: 68.7 kcal/mol
Entropy at 298.15 K (vibrations below 60 cm^-1 counted as 60): 385.9 J/(mol K)
Rotational constants (GHz): 3.038, 0.995, 0.884

CC(C)c1cccc(F)n1, C8H10FN

Frequencies (harmonic, cm-1): 40, 120, 179, 221, 229, 263, 307, 327, 432, 467, 481, 555, 600, 682, 716, 757, 819, 892, 899, 936, 964, 979, 1003, 1008, 1091, 1123, 1138, 1168, 1185, 1240, 1289, 1304, 1348, 1393, 1399, 1416, 1480, 1489, 1493, 1500, 1508, 1524, 1627, 1653, 3037, 3038, 3044, 3114, 3116, 3124, 3128, 3194, 3209, 3232
Zero-point energy: 103.6 kcal/mol
Entropy at 298.15 K (vibrations below 60 cm^-1 counted as 60): 393.5 J/(mol K)
Rotational constants (GHz): 2.224, 0.970, 0.789